Enthalpies of isomers (calculated, isolated molecules, 298.15 K):

C14H21N7O2S (±1.4 kJ/mol)

| isomer | ΔH relative to the lowest isomer listed (kJ/mol) |
| --- | --- |
| O=C(N[C@@H]1[C@@H]2CCNC[C@@H]2C[C@H]2CCS[C@H]21)O/N=C\c1nn[nH]n1 | 44 |
| O=C(N[C@@H]1[C@@H]2CCNC[C@H]2C[C@@H]2CCS[C@@H]21)O/N=C/c1nn[nH]n1 | 19 |
| O=C(N[C@@H]1[C@@H]2CCNC[C@H]2C[C@H]2CCS[C@H]21)O/N=C\c1nn[nH]n1 | 13 |
| O=C(N[C@@H]1[C@@H]2CCNC[C@@H]2C[C@@H]2CCS[C@H]21)O/N=C/c1nn[nH]n1 | 0 |

C14H16 (±3 kJ/mol)

| isomer | ΔH relative to the lowest isomer listed (kJ/mol) |
| --- | --- |
| C1=C(C2CC2)C[C@@H]1Cc1ccccc1 | 148 |
| C=CC[C@@H]1C=C(Cc2ccccc2)C1 | 128 |
| C1=C(c2ccccc2)[C@@H](C2CC2)CC1 | 50 |
| CC[C@H]1C=C[C@@H](c2ccccc2)C=C1 | 9 |
| Cc1ccc([C@H]2C=C[C@@H](C)C=C2)cc1 | 0 |

C10H15N3O2S (±3 kJ/mol)

| isomer | ΔH relative to the lowest isomer listed (kJ/mol) |
| --- | --- |
| CC#C[C@@H]1CCN(C(=O)N/C=N\O)[C@H]1SC | 366 |
| CO[C@@H]1CCC[C@H]1Oc1cnc(SC)nn1 | 318 |
| O=S(=O)(Nc1cc[nH]n1)[C@@H]1CCC[C@@H]2C[C@@H]21 | 263 |
| c1nsnc1OC[C@@]12COCC[C@@H]1CCN2 | 237 |
| CO[C@@H]1c2nc[nH]c2N[C@H]2OCCCS[C@H]12 | 230 |
| O=S(=O)(N[C@@H]1CCCNC1)c1cccnc1 | 197 |
| CN[C@@H]1CCc2cc(S(N)(=O)=O)cc(N)c21 | 130 |
| N[C@@H]1CNC[C@H]1CNc1cscc1C(=O)O | 129 |
| COc1nc(C(=O)NC2CCCCC2)ns1 | 99 |
| CC(C)(CC(N)=O)CC(=O)Nc1cscn1 | 0 |

C9H11F3O (±1 kJ/mol)

| isomer | ΔH relative to the lowest isomer listed (kJ/mol) |
| --- | --- |
| C=CCC(=C)CO/C=C\C(F)(F)F | 13 |
| C=CCC(=C)CO/C=C/C(F)(F)F | 0 |